**Calculated conformers of O=CN(CC(F)F)CC(F)F (gas phase, atoms numbered as in the SMILES, hydrogens last, ±0.004 eV)**

conformer	shape	energy above the lowest (eV)
1	O1-C2-N3-C4 178°; C2-N3-C4-C5 96°; N3-C4-C5-F6 -60°; C2-N3-C8-C9 83°; N3-C8-C9-F10 61°	0.000
2	O1-C2-N3-C4 1°; C2-N3-C4-C5 81°; N3-C4-C5-F6 62°; C2-N3-C8-C9 102°; N3-C8-C9-F10 65°	0.002
3	O1-C2-N3-C4 -4°; C2-N3-C4-C5 80°; N3-C4-C5-F6 66°; C2-N3-C8-C9 -91°; N3-C8-C9-F10 61°	0.002
4	O1-C2-N3-C4 -175°; C2-N3-C4-C5 -121°; N3-C4-C5-F6 -76°; C2-N3-C8-C9 73°; N3-C8-C9-F10 175°	0.042
5	O1-C2-N3-C4 -4°; C2-N3-C4-C5 115°; N3-C4-C5-F6 68°; C2-N3-C8-C9 -85°; N3-C8-C9-F10 -177°	0.059